Molecules relaxed and distorted, calculated positions (Å). Atoms in the order of the SMILES, hydrogens last

**CC/C=C\N(C)CC1CCC1**

47.8 kJ/mol higher:
C1: at (3.373, 2.213, -1.197)
C2: at (2.579, 0.911, -1.306)
C3: at (2.259, 0.326, 0.013)
C4: at (1.138, 0.359, 0.780)
N5: at (-0.078, 0.974, 0.546)
C6: at (-0.345, 1.736, -0.663)
C7: at (-1.271, 0.380, 1.176)
C8: at (-1.784, -0.833, 0.393)
C9: at (-1.029, -2.158, 0.311)
C10: at (-2.327, -2.900, 0.412)
C11: at (-2.978, -1.624, 1.016)
H12: at (3.666, 2.629, -2.191)
H13: at (4.251, 2.129, -0.604)
H14: at (2.692, 2.981, -0.713)
H15: at (3.232, 0.168, -1.857)
H16: at (1.701, 1.033, -1.968)
H17: at (3.044, -0.148, 0.524)
H18: at (1.146, -0.150, 1.719)
H19: at (-0.497, 1.080, -1.550)
H20: at (-1.275, 2.243, -0.570)
H21: at (0.450, 2.412, -0.845)
H22: at (-2.040, 1.093, 1.239)
H23: at (-0.966, -0.007, 2.134)
H24: at (-2.123, -0.489, -0.653)
H25: at (-0.413, -2.235, 1.224)
H26: at (-0.374, -2.275, -0.576)
H27: at (-2.361, -3.781, 0.967)
H28: at (-2.766, -3.112, -0.586)
H29: at (-4.003, -1.384, 0.701)
H30: at (-2.858, -1.569, 2.114)

Relaxed:
C1: at (3.361, 2.242, -1.209)
C2: at (2.601, 0.920, -1.315)
C3: at (2.257, 0.341, 0.029)
C4: at (1.120, 0.368, 0.750)
N5: at (-0.102, 0.986, 0.543)
C6: at (-0.371, 1.711, -0.676)
C7: at (-1.259, 0.350, 1.148)
C8: at (-1.820, -0.822, 0.368)
C9: at (-1.012, -2.140, 0.304)
C10: at (-2.349, -2.906, 0.415)
C11: at (-2.982, -1.623, 0.998)
H12: at (3.662, 2.607, -2.191)
H13: at (4.257, 2.123, -0.602)
H14: at (2.744, 3.004, -0.733)
H15: at (3.231, 0.199, -1.842)
H16: at (1.719, 1.053, -1.935)
H17: at (3.080, -0.150, 0.535)
H18: at (1.146, -0.141, 1.707)
H19: at (-0.476, 1.068, -1.555)
H20: at (-1.302, 2.264, -0.547)
H21: at (0.426, 2.428, -0.862)
H22: at (-2.035, 1.110, 1.276)
H23: at (-0.972, 0.008, 2.146)
H24: at (-2.096, -0.508, -0.642)
H25: at (-0.413, -2.263, 1.207)
H26: at (-0.381, -2.315, -0.563)
H27: at (-2.373, -3.807, 1.023)
H28: at (-2.756, -3.131, -0.569)
H29: at (-3.999, -1.369, 0.707)
H30: at (-2.908, -1.609, 2.087)

**CS/C=C/C=C/C=C\O**

153.5 kJ/mol higher:
C1: at (2.900, -3.579, -0.702)
S2: at (2.837, -2.088, 0.137)
C3: at (1.297, -1.399, -0.301)
C4: at (0.789, -0.291, 0.268)
C5: at (-0.489, 0.264, -0.100)
C6: at (-1.021, 1.369, 0.465)
C7: at (-2.302, 1.925, 0.098)
C8: at (-2.866, 3.016, 0.643)
O9: at (-2.347, 3.793, 1.628)
H10: at (2.871, -3.125, -2.040)
H11: at (3.836, -3.986, -0.830)
H12: at (2.074, -4.164, -0.825)
H13: at (0.746, -1.921, -1.075)
H14: at (1.354, 0.220, 1.041)
H15: at (-1.046, -0.247, -0.879)
H16: at (-0.438, 1.856, 1.242)
H17: at (-2.864, 1.428, -0.680)
H18: at (-3.830, 3.380, 0.324)
H19: at (-1.494, 3.444, 1.894)

Relaxed:
C1: at (2.894, -3.475, -1.011)
S2: at (2.837, -2.088, 0.137)
C3: at (1.297, -1.399, -0.301)
C4: at (0.789, -0.291, 0.268)
C5: at (-0.489, 0.264, -0.100)
C6: at (-1.021, 1.369, 0.465)
C7: at (-2.302, 1.925, 0.098)
C8: at (-2.866, 3.016, 0.643)
O9: at (-2.347, 3.793, 1.628)
H10: at (2.871, -3.125, -2.040)
H11: at (3.836, -3.986, -0.830)
H12: at (2.074, -4.164, -0.825)
H13: at (0.746, -1.921, -1.075)
H14: at (1.354, 0.220, 1.041)
H15: at (-1.046, -0.247, -0.879)
H16: at (-0.438, 1.856, 1.242)
H17: at (-2.864, 1.428, -0.680)
H18: at (-3.830, 3.380, 0.324)
H19: at (-1.494, 3.444, 1.894)

**NC(=O)/C=C/C=C/[N+](=O)[O-]**

Relaxed:
N1: at (2.712, -0.891, 2.232)
C2: at (1.380, -0.834, 1.974)
O3: at (0.540, -1.233, 2.758)
C4: at (1.029, -0.251, 0.650)
C5: at (-0.256, -0.148, 0.285)
C6: at (-0.664, 0.411, -0.983)
C7: at (-1.948, 0.506, -1.336)
N8: at (-2.324, 1.077, -2.616)
O9: at (-3.524, 1.104, -2.855)
O10: at (-1.446, 1.486, -3.363)
H11: at (3.011, -1.251, 3.119)
H12: at (3.392, -0.525, 1.595)
H13: at (1.822, 0.087, -0.008)
H14: at (-1.010, -0.499, 0.978)
H15: at (0.087, 0.769, -1.675)
H16: at (-2.800, 0.193, -0.754)

189.2 kJ/mol higher:
N1: at (2.712, -0.891, 2.232)
C2: at (1.380, -0.834, 1.974)
O3: at (0.540, -1.233, 2.758)
C4: at (1.029, -0.251, 0.650)
C5: at (-0.256, -0.148, 0.285)
C6: at (-0.664, 0.411, -0.983)
C7: at (-1.948, 0.506, -1.336)
N8: at (-2.499, 0.995, -2.467)
O9: at (-3.524, 1.104, -2.855)
O10: at (-1.446, 1.486, -3.363)
H11: at (3.011, -1.251, 3.119)
H12: at (3.392, -0.525, 1.595)
H13: at (1.822, 0.087, -0.008)
H14: at (-1.010, -0.499, 0.978)
H15: at (0.087, 0.769, -1.675)
H16: at (-2.800, 0.193, -0.754)

**C=Cc1cc([S@@](C)=O)n[nH]1**

Relaxed:
C1: at (-2.178, -0.458, 2.885)
C2: at (-1.942, -0.813, 1.619)
C3: at (-0.997, -0.173, 0.721)
C4: at (-0.687, -0.469, -0.595)
C5: at (0.292, 0.475, -0.940)
S6: at (1.032, 0.638, -2.549)
C7: at (2.721, 0.369, -1.999)
O8: at (0.610, -0.566, -3.300)
N9: at (0.577, 1.305, 0.057)
N10: at (-0.218, 0.887, 1.055)
H11: at (-1.668, 0.367, 3.364)
H12: at (-2.901, -0.993, 3.481)
H13: at (-2.480, -1.646, 1.188)
H14: at (-1.092, -1.244, -1.219)
H15: at (2.969, 1.136, -1.268)
H16: at (2.782, -0.627, -1.563)
H17: at (3.357, 0.448, -2.876)
H18: at (-0.176, 1.366, 1.936)

121.0 kJ/mol higher:
C1: at (-2.221, -0.434, 2.822)
C2: at (-1.992, -0.840, 1.614)
C3: at (-0.940, -0.183, 0.660)
C4: at (-0.643, -0.527, -0.592)
C5: at (0.275, 0.464, -0.920)
S6: at (1.038, 0.630, -2.555)
C7: at (2.732, 0.381, -2.090)
O8: at (0.564, -0.560, -3.268)
N9: at (0.572, 1.300, -0.044)
N10: at (-0.191, 0.893, 1.064)
H11: at (-1.682, 0.373, 3.394)
H12: at (-2.979, -0.977, 3.496)
H13: at (-2.454, -1.649, 1.132)
H14: at (-1.070, -1.215, -1.242)
H15: at (2.994, 1.141, -1.245)
H16: at (2.731, -0.559, -1.541)
H17: at (3.386, 0.460, -2.816)
H18: at (-0.180, 1.359, 1.942)

**FC[C@@H]1O[C@@H]1c1ccco1**

966.3 kJ/mol higher:
F1: at (-2.706, 0.930, -0.811)
C2: at (-2.252, 0.312, 0.431)
C3: at (-1.825, -0.953, -0.295)
O4: at (-0.796, -2.006, 0.580)
C5: at (-0.231, -1.188, -0.601)
C6: at (0.900, -0.185, -0.246)
C7: at (1.166, 0.146, 0.799)
C8: at (2.106, 0.966, 0.538)
C9: at (2.289, 1.251, -0.773)
O10: at (1.409, 0.342, -1.172)
H11: at (-3.042, -0.217, 0.857)
H12: at (-1.508, 0.749, 0.855)
H13: at (-2.608, -1.745, -1.064)
H14: at (0.017, -1.976, -1.337)
H15: at (0.787, -0.116, 1.932)
H16: at (2.812, 1.980, 1.267)
H17: at (2.899, 1.732, -1.583)

Relaxed:
F1: at (-2.769, 0.947, -0.709)
C2: at (-2.230, 0.161, 0.297)
C3: at (-1.675, -1.084, -0.318)
O4: at (-0.888, -1.892, 0.557)
C5: at (-0.236, -1.278, -0.555)
C6: at (0.776, -0.271, -0.210)
C7: at (1.224, 0.232, 0.968)
C8: at (2.234, 1.190, 0.627)
C9: at (2.314, 1.189, -0.725)
O10: at (1.431, 0.299, -1.257)
H11: at (-3.028, -0.084, 0.997)
H12: at (-1.454, 0.728, 0.807)
H13: at (-2.367, -1.637, -0.944)
H14: at (0.045, -1.960, -1.349)
H15: at (0.888, -0.062, 1.945)
H16: at (2.819, 1.792, 1.298)
H17: at (2.915, 1.729, -1.431)

**Cc1ccc([C@@H](S)c2ccccc2)cc1**

Relaxed:
C1: at (-4.559, 0.780, 0.265)
C2: at (-3.163, 0.228, 0.248)
C3: at (-2.412, 0.132, 1.418)
C4: at (-1.138, -0.419, 1.407)
C5: at (-0.571, -0.887, 0.222)
C6: at (0.844, -1.424, 0.260)
S7: at (0.978, -2.848, -0.882)
C8: at (1.878, -0.360, -0.028)
C9: at (2.791, -0.008, 0.962)
C10: at (3.739, 0.986, 0.734)
C11: at (3.780, 1.638, -0.490)
C12: at (2.872, 1.289, -1.487)
C13: at (1.928, 0.298, -1.259)
C14: at (-1.315, -0.790, -0.951)
C15: at (-2.591, -0.240, -0.935)
H16: at (-4.686, 1.503, 1.070)
H17: at (-4.800, 1.270, -0.676)
H18: at (-5.288, -0.017, 0.419)
H19: at (-2.831, 0.488, 2.352)
H20: at (-0.572, -0.483, 2.329)
H21: at (1.024, -1.799, 1.266)
H22: at (2.307, -2.969, -0.786)
H23: at (2.760, -0.515, 1.919)
H24: at (4.440, 1.249, 1.515)
H25: at (4.514, 2.410, -0.671)
H26: at (2.900, 1.792, -2.444)
H27: at (1.231, 0.026, -2.039)
H28: at (-0.905, -1.155, -1.884)
H29: at (-3.154, -0.175, -1.857)

48.7 kJ/mol higher:
C1: at (-4.553, 0.776, 0.291)
C2: at (-3.166, 0.241, 0.269)
C3: at (-2.410, 0.111, 1.420)
C4: at (-1.161, -0.417, 1.431)
C5: at (-0.594, -0.881, 0.207)
C6: at (0.823, -1.407, 0.258)
S7: at (0.982, -2.842, -0.873)
C8: at (1.890, -0.376, -0.020)
C9: at (2.798, 0.026, 0.942)
C10: at (3.724, 1.005, 0.763)
C11: at (3.787, 1.632, -0.478)
C12: at (2.857, 1.288, -1.501)
C13: at (1.928, 0.314, -1.270)
C14: at (-1.291, -0.760, -0.930)
C15: at (-2.555, -0.253, -0.931)
H16: at (-4.659, 1.511, 1.035)
H17: at (-4.787, 1.272, -0.649)
H18: at (-5.303, -0.034, 0.448)
H19: at (-2.860, 0.495, 2.360)
H20: at (-0.579, -0.504, 2.338)
H21: at (1.002, -1.797, 1.267)
H22: at (2.284, -2.976, -0.768)
H23: at (2.803, -0.506, 1.912)
H24: at (4.436, 1.242, 1.472)
H25: at (4.519, 2.386, -0.649)
H26: at (2.896, 1.798, -2.451)
H27: at (1.254, 0.014, -2.024)
H28: at (-0.946, -1.184, -1.886)
H29: at (-3.152, -0.202, -1.878)